Calculated conformers (gas phase, atoms numbered as in the SMILES, hydrogens last, ±0.004 eV)

**O=S(=O)(Nc1ccco1)c1ccccc1**

| conformer | shape | energy above the lowest (eV) |
| --- | --- | --- |
| 1 | O1-S2-N4-C5 58°; S2-N4-C5-C6 -72°; O1-S2-C10-C11 154° | 0.000 |
| 2 | O1-S2-N4-C5 -180°; S2-N4-C5-C6 87°; O1-S2-C10-C11 22° | 0.069 |

**CC(=O)c1ccc(C(=O)O)nc1**

| conformer | shape | energy above the lowest (eV) |
| --- | --- | --- |
| 1 | C1-C2-C4-C5 180°; C6-C7-C8-O9 1°; C7-C8-O10-H18 0°; hydrogen bond O10-H···N11 1.99 Å | 0.000 |
| 2 | C1-C2-C4-C5 0°; C6-C7-C8-O9 0°; C7-C8-O10-H18 0°; hydrogen bond O10-H···N11 1.99 Å | 0.013 |
| 3 | C1-C2-C4-C5 -180°; C6-C7-C8-O9 -1°; C7-C8-O10-H18 180° | 0.144 |

19
CC(=O)c1ccc(C(=O)O)nc1 conformer 1, 0.000 eV
C 0.7647 2.8028 -1.4195
C 1.4466 1.4962 -1.1161
O 2.6010 1.2930 -1.4260
C 0.6679 0.4286 -0.4103
C 1.2870 -0.7891 -0.1260
C 0.5683 -1.7722 0.5297
C -0.7491 -1.4932 0.8759
C -1.5815 -2.5215 1.5934
O -1.1564 -3.5998 1.9039
O -2.8280 -2.1232 1.8501
N -1.3603 -0.3372 0.6116
C -0.6579 0.6038 -0.0209
H -0.1100 2.6392 -2.0490
H 0.4248 3.2783 -0.4996
H 1.4664 3.4538 -1.9298
H 2.3151 -0.9335 -0.4248
H 0.9867 -2.7348 0.7799
H -2.9038 -1.2200 1.4965
H -1.1814 1.5288 -0.2191

19
CC(=O)c1ccc(C(=O)O)nc1 conformer 2, 0.013 eV
C 0.8109 -2.7009 1.6593
C 0.2172 -1.3414 1.9125
O -0.1189 -0.9899 3.0234
C 0.0425 -0.4137 0.7494
C 0.4097 -0.7435 -0.5525
C 0.2071 0.1823 -1.5666
C -0.3575 1.4018 -1.2272
C -0.6052 2.4453 -2.2824
O -0.3347 2.2766 -3.4397
O -1.1509 3.5671 -1.8131
N -0.7161 1.7384 0.0170
C -0.5175 0.8453 0.9814
H 0.1925 -3.2617 0.9583
H 1.8050 -2.6089 1.2217
H 0.8737 -3.2360 2.6007
H 0.8467 -1.7059 -0.7772
H 0.4691 -0.0112 -2.5954
H -1.2649 3.4362 -0.8550
H -0.8086 1.1200 1.9853

19
CC(=O)c1ccc(C(=O)O)nc1 conformer 3, 0.144 eV
C 3.0977 0.1074 -1.2412
C 2.3968 0.4967 0.0326
O 2.9968 1.0000 0.9590
C 0.9245 0.2496 0.1452
C 0.2638 0.6065 1.3193
C -1.0955 0.3719 1.4169
C -1.7426 -0.2123 0.3289
C -3.2136 -0.4693 0.4467
O -3.8456 -0.2150 1.4414
O -3.7512 -1.0059 -0.6530
N -1.1331 -0.5596 -0.8043
C 0.1774 -0.3279 -0.8811
H 4.1482 0.3632 -1.1544
H 2.9931 -0.9627 -1.4206
H 2.6605 0.6282 -2.0929
H 0.8284 1.0550 2.1239
H -1.6647 0.6211 2.2991
H -4.6883 -1.1274 -0.4547
H 0.6475 -0.6196 -1.8109

**C=CCC(=O)/N=C\CC**

| conformer | shape | energy above the lowest (eV) |
| --- | --- | --- |
| 1 | C1-C2-C3-C4 -114°; C2-C3-C4-O5 -87°; C3-C4-N6-C7 -106°; N6-C7-C8-C9 125° | 0.000 |
| 2 | C1-C2-C3-C4 -109°; C2-C3-C4-O5 128°; C3-C4-N6-C7 109°; N6-C7-C8-C9 -125° | 0.001 |
| 3 | C1-C2-C3-C4 129°; C2-C3-C4-O5 13°; C3-C4-N6-C7 113°; N6-C7-C8-C9 102° | 0.004 |

**OCC[C@@H]1C[C@@H]2[C@H](C(F)(F)F)CCS[C@@H]2C1**

| conformer | shape | energy above the lowest (eV) |
| --- | --- | --- |
| 1 | H17-O1-C2-C3 179°; O1-C2-C3-C4 -60°; C2-C3-C4-C5 -61°; C6-C7-C8-F9 -72°; C5 on C6 axial; C8 on C7 equatorial; C16 on C15 equatorial | 0.000 |
| 2 | H17-O1-C2-C3 178°; O1-C2-C3-C4 60°; C2-C3-C4-C5 -175°; C6-C7-C8-F9 -72°; C5 on C6 axial; C8 on C7 equatorial; C16 on C15 equatorial | 0.010 |
| 3 | H17-O1-C2-C3 63°; O1-C2-C3-C4 60°; C2-C3-C4-C5 -173°; C6-C7-C8-F9 48°; C5 on C6 axial; C8 on C7 equatorial; C16 on C15 equatorial | 0.016 |
| 4 | H17-O1-C2-C3 71°; O1-C2-C3-C4 -63°; C2-C3-C4-C5 -60°; C6-C7-C8-F9 -72°; C5 on C6 axial; C8 on C7 equatorial; C16 on C15 equatorial | 0.026 |
| 5 | H17-O1-C2-C3 59°; O1-C2-C3-C4 180°; C2-C3-C4-C5 -63°; C6-C7-C8-F9 49°; C5 on C6 axial; C8 on C7 equatorial; C16 on C15 equatorial | 0.033 |